Vibrations (computed, isolated molecules, harmonic):

**O[C@@H]1C[C@H]1c1ccc(Cl)cc1, C9H9ClO**

Vibrational wavenumbers, cm⁻¹: 47, 76, 138, 178, 271, 277, 295, 361, 394, 415, 443, 472, 531, 640, 661, 724, 788, 813, 837, 844, 923, 942, 962, 979, 987, 1034, 1051, 1096, 1101, 1121, 1129, 1179, 1202, 1224, 1240, 1299, 1308, 1331, 1372, 1428, 1446, 1503, 1538, 1619, 1650, 3132, 3143, 3179, 3180, 3184, 3211, 3213, 3241, 3834
Zero-point energy: 414 kJ/mol
Entropy at 298.15 K (vibrations below 60 cm^-1 counted as 60): 412.3 J/(mol K)
Rotational constants (GHz): 3.452, 0.394, 0.375

**CNc1cc(Cl)c(CO/C=N/C2CCCC2)nc1N(C)CC(C)=O, C17H25ClN4O2**

Vibrational wavenumbers, cm⁻¹: 11, 19, 24, 29, 41, 47, 64, 67, 73, 87, 96, 121, 129, 140, 158, 176, 191, 203, 217, 240, 250, 269, 279, 306, 331, 353, 365, 371, 400, 434, 434, 454, 461, 470, 509, 515, 541, 591, 622, 629, 663, 700, 720, 728, 767, 779, 806, 827, 832, 867, 868, 877, 899, 924, 959, 964, 971, 978, 988, 989, 998, 1004, 1052, 1064, 1073, 1094, 1125, 1132, 1144, 1155, 1159, 1177, 1204, 1207, 1211, 1229, 1233, 1243, 1250, 1259, 1265, 1270, 1294, 1302, 1316, 1334, 1337, 1349, 1353, 1365, 1378, 1387, 1404, 1404, 1425, 1444, 1454, 1457, 1472, 1475, 1484, 1487, 1490, 1494, 1500, 1501, 1501, 1503, 1515, 1525, 1527, 1551, 1618, 1634, 1712, 1782, 2944, 2991, 3000, 3007, 3042, 3048, 3052, 3053, 3066, 3071, 3075, 3079, 3089, 3091, 3092, 3103, 3107, 3111, 3120, 3132, 3143, 3149, 3166, 3217, 3506
Zero-point energy: 1080 kJ/mol
Entropy at 298.15 K (vibrations below 60 cm^-1 counted as 60): 720.8 J/(mol K)
Rotational constants (GHz): 0.447, 0.079, 0.069

**NC(N)c1ccccc1, C7H10N2**

Vibrational wavenumbers, cm⁻¹: 44, 127, 219, 273, 303, 320, 394, 412, 526, 550, 620, 628, 713, 772, 786, 863, 889, 921, 938, 991, 993, 1008, 1018, 1048, 1096, 1119, 1171, 1185, 1195, 1221, 1293, 1329, 1351, 1409, 1422, 1490, 1529, 1632, 1641, 1644, 1653, 2982, 3165, 3180, 3189, 3198, 3206, 3487, 3509, 3581, 3604
Zero-point energy: 430 kJ/mol
Entropy at 298.15 K (vibrations below 60 cm^-1 counted as 60): 372.0 J/(mol K)
Rotational constants (GHz): 3.526, 1.113, 0.987

**Cc1cccc(C(=O)NCCN)c1, C10H14N2O**

Vibrational wavenumbers, cm⁻¹: 24, 33, 61, 75, 89, 154, 192, 214, 244, 277, 286, 328, 372, 420, 459, 510, 518, 555, 599, 679, 699, 752, 800, 821, 830, 905, 917, 929, 943, 962, 995, 1013, 1018, 1024, 1067, 1107, 1120, 1123, 1171, 1189, 1200, 1233, 1276, 1314, 1315, 1332, 1344, 1396, 1418, 1432, 1458, 1497, 1503, 1514, 1518, 1522, 1546, 1633, 1658, 1661, 1726, 3007, 3017, 3040, 3088, 3107, 3114, 3130, 3172, 3185, 3191, 3201, 3506, 3595, 3617
Zero-point energy: 604 kJ/mol
Entropy at 298.15 K (vibrations below 60 cm^-1 counted as 60): 482.1 J/(mol K)
Rotational constants (GHz): 1.832, 0.370, 0.320

**C(#Cc1cccs1)Cc1ccco1, C11H8OS**

Vibrational wavenumbers, cm⁻¹: 4, 35, 36, 92, 107, 227, 247, 309, 350, 403, 458, 515, 520, 580, 610, 636, 676, 708, 744, 757, 762, 820, 846, 868, 877, 898, 911, 918, 941, 965, 1030, 1064, 1099, 1104, 1176, 1207, 1221, 1246, 1270, 1294, 1345, 1389, 1426, 1466, 1470, 1551, 1563, 1646, 2299, 3046, 3094, 3220, 3233, 3255, 3258, 3269, 3295
Zero-point energy: 409 kJ/mol
Entropy at 298.15 K (vibrations below 60 cm^-1 counted as 60): 451.1 J/(mol K)
Rotational constants (GHz): 2.130, 0.263, 0.248

**C=C(C)CO[SiH2]OC(F)(F)F, C5H9F3O2Si**

Vibrational wavenumbers, cm⁻¹: 12, 23, 45, 72, 89, 129, 173, 198, 229, 317, 387, 412, 418, 456, 534, 552, 622, 638, 702, 726, 776, 800, 836, 845, 930, 934, 969, 979, 998, 1029, 1064, 1087, 1118, 1204, 1246, 1292, 1326, 1334, 1399, 1418, 1459, 1486, 1503, 1516, 1711, 2303, 2325, 3028, 3035, 3086, 3103, 3136, 3142, 3232
Zero-point energy: 373 kJ/mol
Entropy at 298.15 K (vibrations below 60 cm^-1 counted as 60): 469.4 J/(mol K)
Rotational constants (GHz): 1.334, 0.716, 0.578